Enthalpies of isomers of C12H14O3S, calculated (gas phase, 298.15 K, ±1.1 kJ/mol)

isomer: relative enthalpy (kJ/mol)
C=C(/C=C/S(C)(=O)=O)c1ccc(OC)cc1: 0
C=C(/C=C\S(C)(=O)=O)c1ccc(OC)cc1: 22